## Computed geometry (isolated molecules, Å, at the energy minimum)

22
C6H12NO2P
N -0.2967 0.8697 0.4552
O -1.0149 1.2488 -2.1928
C -1.4878 0.2660 0.6410
H -0.1142 1.2523 -0.4604
O -1.7949 -0.3486 1.6496
H -3.0456 -0.5357 -0.5535
H 0.3270 -1.7359 -0.0946
C 0.7637 0.7652 1.4346
C -2.5113 0.4128 -0.4763
C -2.1017 0.8338 -1.8588
H 1.6910 -2.7653 0.3787
H 1.6998 0.0543 -1.2859
H 1.2546 1.7338 1.5375
H 3.0512 0.9765 -0.5858
P 2.0840 -0.4938 1.0955
C 1.0435 -1.9500 0.6997
H -2.9047 0.7475 -2.6099
H 0.3049 0.5175 2.3901
H 0.4992 -2.2663 1.5877
H -3.2666 1.1305 -0.1394
H 3.2647 -0.7197 -1.0030
C 2.5548 0.0066 -0.6090
SMILES: CP(C)CNC(=O)CC=O

36
C10H15N5O4S2
C 1.6255 1.5487 0.2296
H 2.1401 2.2160 0.9221
N 0.0115 -0.7854 -0.2448
N -0.1677 -2.8610 -1.4719
H 1.8106 -1.8024 -0.5243
H -0.0254 1.3681 1.5960
N 0.8473 -3.3351 1.5547
H 2.0908 -0.2394 1.3431
C -0.6247 0.5043 -0.2549
H 1.8019 1.9307 -0.7787
C 2.1812 0.1352 0.3198
N 1.6259 -3.2388 2.5350
C -1.7454 3.7771 -1.8675
N -0.2271 -2.1025 3.0588
H 3.2392 0.1235 0.0572
C -0.5237 2.8844 0.1354
H 1.5603 -0.4756 -1.6577
H 0.4768 -3.3899 -0.8976
H 0.0159 3.7468 0.5272
C -0.2959 -2.6307 1.8774
C -0.8342 -1.8428 -0.7351
O 0.9946 -2.4800 3.5123
H -1.6235 0.3851 0.1581
O -2.1534 -3.8400 0.5234
C 1.4262 -0.7911 -0.6177
H 0.3337 3.3499 -1.8308
O -1.6411 4.7444 -2.5778
H -0.8445 -3.5095 -1.8497
H -2.7292 3.4279 -1.5035
S -0.8239 1.2303 -1.9673
S -1.6949 -2.5079 0.7695
C 0.1304 1.5697 0.5328
H -1.6745 -1.4601 -1.3247
C -0.5790 2.9455 -1.3989
O -2.5611 -1.5136 1.3211
H -1.5429 2.9184 0.5296
SMILES: N[C@H](N1CCC[C@H]2C[C@H](C=O)S[C@H]21)S(=O)(=O)c1nnon1